Conformers, computed (isolated molecules, atoms numbered as in the SMILES, hydrogens last, from a machine-learned potential, ±0.4 kJ/mol)

**N[C@@H](F)C(=O)NCS**

conformer: shape | relative energy (kJ/mol)
- 1: H9-N1-C2-F3 65°; N1-C2-C4-O5 81°; C2-C4-N6-C7 -176°; C4-N6-C7-S8 75°; N6-C7-S8-H15 -70° | 0.0
- 2: H9-N1-C2-F3 59°; N1-C2-C4-O5 40°; C2-C4-N6-C7 177°; C4-N6-C7-S8 -75°; N6-C7-S8-H15 71° | 1.4
- 3: H9-N1-C2-F3 66°; N1-C2-C4-O5 -146°; C2-C4-N6-C7 -176°; C4-N6-C7-S8 76°; N6-C7-S8-H15 -70° | 2.5
- 4: H9-N1-C2-F3 67°; N1-C2-C4-O5 -162°; C2-C4-N6-C7 171°; C4-N6-C7-S8 -74°; N6-C7-S8-H15 71° | 3.2

**N[C@@H](F)C(=O)NCc1ccc(C(F)(F)F)cc1**

- 1: H18-N1-C2-F3 64°; N1-C2-C4-O5 75°; C2-C4-N6-C7 178°; C4-N6-C7-C8 -93°; N6-C7-C8-C9 67° | 0.0
- 2: H18-N1-C2-F3 -62°; N1-C2-C4-O5 75°; C2-C4-N6-C7 177°; C4-N6-C7-C8 -95°; N6-C7-C8-C9 65° | 0.0
- 3: H18-N1-C2-F3 64°; N1-C2-C4-O5 77°; C2-C4-N6-C7 -178°; C4-N6-C7-C8 88°; N6-C7-C8-C9 -77° | 0.3
- 4: H18-N1-C2-F3 -74°; N1-C2-C4-O5 -27°; C2-C4-N6-C7 174°; C4-N6-C7-C8 97°; N6-C7-C8-C9 122° | 1.7
- 5: H18-N1-C2-F3 -54°; N1-C2-C4-O5 -158°; C2-C4-N6-C7 172°; C4-N6-C7-C8 -89°; N6-C7-C8-C9 -104° | 3.4

**NC(N)C(=O)NCC(=O)O**

- 1: H11-N1-C2-N3 32°; N1-C2-N3-H14 -159°; N1-C2-C4-O5 164°; C2-C4-N6-C7 178°; C4-N6-C7-C8 76°; hydrogen bond O10-H···O5 1.76 Å | 0.0
- 2: H11-N1-C2-N3 37°; N1-C2-N3-H14 -156°; N1-C2-C4-O5 160°; C2-C4-N6-C7 -178°; C4-N6-C7-C8 -179° | 0.6
- 3: H11-N1-C2-N3 -157°; N1-C2-N3-H14 36°; N1-C2-C4-O5 38°; C2-C4-N6-C7 -169°; C4-N6-C7-C8 91° | 2.3
- 4: H11-N1-C2-N3 67°; N1-C2-N3-H14 57°; N1-C2-C4-O5 -20°; C2-C4-N6-C7 -169°; C4-N6-C7-C8 75° | 4.1
- 5: H11-N1-C2-N3 37°; N1-C2-N3-H14 -153°; N1-C2-C4-O5 156°; C2-C4-N6-C7 176°; C4-N6-C7-C8 -80°; hydrogen bond N3-H···O5 2.19 Å | 6.9

**NC(N)C(=O)NCC=O**

- 1: H10-N1-C2-N3 -81°; N1-C2-N3-H13 -156°; N1-C2-C4-O5 160°; C2-C4-N6-C7 -178°; C4-N6-C7-C8 -176° | 0.0
- 2: H10-N1-C2-N3 64°; N1-C2-N3-H13 60°; N1-C2-C4-O5 -28°; C2-C4-N6-C7 176°; C4-N6-C7-C8 179° | 5.3
- 3: H10-N1-C2-N3 -68°; N1-C2-N3-H13 -56°; N1-C2-C4-O5 21°; C2-C4-N6-C7 166°; C4-N6-C7-C8 -76° | 5.6
- 4: H10-N1-C2-N3 179°; N1-C2-N3-H13 -163°; N1-C2-C4-O5 76°; C2-C4-N6-C7 176°; C4-N6-C7-C8 176° | 6.0
- 5: H10-N1-C2-N3 -48°; N1-C2-N3-H13 -66°; N1-C2-C4-O5 -156°; C2-C4-N6-C7 -169°; C4-N6-C7-C8 90°; hydrogen bond N6-H···N1 2.16 Å | 8.0

**NC(N)C(=O)NCCF**

- 1: H10-N1-C2-N3 36°; N1-C2-N3-H13 -156°; N1-C2-C4-O5 160°; C2-C4-N6-C7 179°; C4-N6-C7-C8 -82° | 0.0
- 2: H10-N1-C2-N3 36°; N1-C2-N3-H13 -156°; N1-C2-C4-O5 163°; C2-C4-N6-C7 -175°; C4-N6-C7-C8 85° | 0.5
- 3: H10-N1-C2-N3 35°; N1-C2-N3-H13 85°; N1-C2-C4-O5 160°; C2-C4-N6-C7 -177°; C4-N6-C7-C8 -80° | 5.2
- 4: H10-N1-C2-N3 179°; N1-C2-N3-H13 60°; N1-C2-C4-O5 -26°; C2-C4-N6-C7 -179°; C4-N6-C7-C8 80° | 5.2
- 5: H10-N1-C2-N3 -56°; N1-C2-N3-H13 65°; N1-C2-C4-O5 -159°; C2-C4-N6-C7 173°; C4-N6-C7-C8 -84° | 6.1

**NC(N)C(=O)NCc1ccco1**

- 1: H13-N1-C2-N3 84°; N1-C2-N3-H16 -81°; N1-C2-C4-O5 38°; C2-C4-N6-C7 -173°; C4-N6-C7-C8 95° | 0.0
- 2: H13-N1-C2-N3 81°; N1-C2-N3-H16 154°; N1-C2-C4-O5 -160°; C2-C4-N6-C7 179°; C4-N6-C7-C8 -168°; hydrogen bond N3-H···O5 2.20 Å | 2.7
- 3: H13-N1-C2-N3 179°; N1-C2-N3-H16 -164°; N1-C2-C4-O5 75°; C2-C4-N6-C7 168°; C4-N6-C7-C8 -82° | 4.6
- 4: H13-N1-C2-N3 178°; N1-C2-N3-H16 -162°; N1-C2-C4-O5 74°; C2-C4-N6-C7 168°; C4-N6-C7-C8 -89° | 4.8
- 5: H13-N1-C2-N3 177°; N1-C2-N3-H16 -163°; N1-C2-C4-O5 81°; C2-C4-N6-C7 -180°; C4-N6-C7-C8 93° | 5.9